**Proton affinities, computed (gas phase, 298.15 K, ±2 kJ/mol)**

CC(=O)Nc1cccnc1-c1ccccc1:

ion formed: atom | proton affinity (kJ/mol)
CC(=O)Nc1ccc[nH+]c1-c1ccccc1: N | 965
CC(=[OH+])Nc1cccnc1-c1ccccc1: O | 894

CC(=O)Nc1cccnc1C:

CC(=O)Nc1ccc[nH+]c1C: N | 953
CC(=[OH+])Nc1cccnc1C: O | 881

CC(=O)Nc1cccnc1C(=O)O:

CC(=O)Nc1ccc[nH+]c1C(=O)O: N | 910
CC(=[OH+])Nc1cccnc1C(=O)O: O | 873
CC(=O)Nc1cccnc1C(O)=[OH+]: O | 834

CC(=O)Nc1cccnc1C1CC1:

CC(=O)Nc1ccc[nH+]c1C1CC1: N | 962
CC(=[OH+])Nc1cccnc1C1CC1: O | 897

CC(=O)Nc1cccnc1C=O:

CC(=O)Nc1ccc[nH+]c1C=O: N | 902
CC(=[OH+])Nc1cccnc1C=O: O | 873

CC(=O)Nc1cccnc1Cc1ccccc1:

CC(=O)Nc1ccc[nH+]c1Cc1ccccc1: N | 967
CC(=[OH+])Nc1cccnc1Cc1ccccc1: O | 900

CC(=O)Nc1cccnc1N(C)C:

CC(=O)Nc1cccnc1[NH+](C)C: N | 976
CC(=O)Nc1ccc[nH+]c1N(C)C: N | 951

CC(=O)Nc1cccnc1NC(C)=O:

CC(=O)Nc1ccc[nH+]c1NC(C)=O: N | 973
CC(=O)Nc1cccnc1NC(C)=[OH+]: O | 961
CC(=O)Nc1ncccc1NC(C)=[OH+]: O | 920

CC(=O)Nc1ncccc1-c1ccccc1:

CC(=O)Nc1[nH+]cccc1-c1ccccc1: N | 997
CC(=[OH+])Nc1ncccc1-c1ccccc1: O | 969

CC(=O)Nc1ncccc1Br:

CC(=[OH+])Nc1ncccc1Br: O | 890

CC(=O)Nc1ncccc1C#N:

CC(=[OH+])Nc1ncccc1C#N: O | 917

CC(=O)Nc1ncccc1C(C)=O:

CC(=O)Nc1[nH+]cccc1C(C)=O: N | 982
CC(=O)c1cccnc1NC(C)=[OH+]: O | 915